Geometry and vibrations of C=C[C@@H](N/C=C/c1ccc(C(F)(F)F)cc1)SC, C13H14F3NS (computed, isolated molecules, Å, at the energy minimum)

32
C=C[C@@H](N/C=C/c1ccc(C(F)(F)F)cc1)SC C13H14F3NS
H -1.672 -4.240 -1.046
H -0.597 3.092 -2.590
H 1.912 2.090 -1.139
C 0.439 -1.993 1.275
H 0.114 2.872 1.514
C -0.351 -4.176 0.641
F -0.880 -6.332 -0.144
H 0.518 0.671 1.827
C 0.701 5.388 -0.194
H 1.686 2.327 -2.965
H 1.387 4.959 0.531
H -0.732 0.355 -0.957
H -1.612 2.491 -0.453
C -1.085 -3.611 -0.392
C -1.057 -2.237 -0.585
S -0.948 4.678 -0.037
C 1.281 2.387 -1.965
H -1.631 -1.801 -1.392
H 1.089 5.247 -1.199
H 0.587 6.451 0.007
C -0.608 2.934 -0.410
C -0.306 -1.397 0.245
F -1.148 -5.957 1.958
C 0.034 2.800 -1.759
H 1.063 -1.385 1.915
N 0.162 2.336 0.663
C -0.324 0.043 -0.004
C 0.121 0.967 0.865
F 0.834 -6.142 1.150
C 0.412 -3.362 1.476
H 0.998 -3.804 2.270
C -0.386 -5.650 0.894

Vibrational wavenumbers, cm⁻¹: 2, 22, 28, 48, 69, 77, 105, 125, 128, 143, 194, 217, 231, 258, 276, 304, 353, 371, 393, 405, 426, 451, 502, 518, 564, 585, 587, 602, 646, 659, 710, 729, 749, 778, 814, 830, 844, 866, 901, 918, 950, 960, 974, 984, 987, 997, 1014, 1022, 1033, 1092, 1125, 1132, 1170, 1200, 1203, 1210, 1242, 1275, 1314, 1318, 1340, 1349, 1354, 1358, 1362, 1370, 1438, 1448, 1470, 1491, 1494, 1560, 1619, 1663, 1687, 1704, 2980, 3054, 3147, 3154, 3154, 3172, 3176, 3180, 3183, 3189, 3204, 3214, 3250, 3596
Zero-point energy: 645.9 kJ/mol
Entropy at 298.15 K (vibrations below 60 cm^-1 counted as 60): 582.1 J/(mol K)
Rotational constants (GHz): 1.378, 0.106, 0.105